**Heats of reaction, calculated (gas phase, 298.15 K, ±0.6 kcal/mol)**

reaction	type	reaction enthalpy (kcal/mol)
NCC1CCCC(C(F)(F)F)O1 + methane, C = CC1CCCC(CN)O1 + fluoroform, FC(F)F	exchange of groups with methane	5.5
NCC1CCCC(C(F)(F)F)O1 + methane, C = CC1CCCC(C(F)(F)F)O1 + methylamine, CN	exchange of groups with methane	5.2
NCC1CCCC(C(N)=O)O1 + chlorine, ClCl = NC(=O)C1CCCC(C(N)Cl)O1 + hydrogen chloride, Cl	chlorination of a saturated carbon	-34.7
NCC1CCCC(C(N)=O)O1 + methane, C = CC1CCCC(C(N)=O)O1 + methylamine, CN	exchange of groups with methane	4.6
NCC1CCCC(CO)O1 + methane, C = CC1CCCC(CN)O1 + methanol, CO	exchange of groups with methane	6.3
NCC1CCCC(CO)O1 + methane, C = CC1CCCC(CO)O1 + methylamine, CN	exchange of groups with methane	4.6
NCC1CCCC(Cc2ccccc2)O1 + chlorine, ClCl = NCC1CCC(Cl)C(Cc2ccccc2)O1 + hydrogen chloride, Cl	chlorination of a saturated carbon	-32.1
NCC1CCCC(Cc2ccccc2)O1 + methane, C = CC1CCCC(CN)O1 + toluene, Cc1ccccc1	exchange of groups with methane	2.5
NCC1CCCC(Cl)O1 + water, O = NCC1CCCC(O)O1 + hydrogen chloride, Cl	exchange of chlorine for hydroxyl	1.3
NCC1CCCC(Cl)O1 + chlorine, ClCl = NCC1CCC(Cl)C(Cl)O1 + hydrogen chloride, Cl	chlorination of a saturated carbon	-29.5
NCC1CCCC(F)O1 + methane, C = CC1CCCC(F)O1 + methylamine, CN	exchange of groups with methane	4.9
NCC1CCCC(F)O1 + chlorine, ClCl = NCC1CCC(Cl)C(F)O1 + hydrogen chloride, Cl	chlorination of a saturated carbon	-29.2
NCC1CCCC(N)O1 + chlorine, ClCl = NCC1CCCC(N)(Cl)O1 + hydrogen chloride, Cl	chlorination of a saturated carbon	-35.1
NCC1CCCC(N)O1 + chlorine, ClCl = NCC1(Cl)CCCC(N)O1 + hydrogen chloride, Cl	chlorination of a saturated carbon	-36.4